## Computed tautomers (gas phase, 298.15 K, ±0.6 kcal/mol)

tautomer A: tautomer B | ΔH (A to B) (kcal/mol) | ΔG (A to B) (kcal/mol)
CC(=O)Oc1nc2ccc([N+](=O)[O-])cc2[nH]1: CC(=O)Oc1nc2cc([N+](=O)[O-])ccc2[nH]1 | 0.2 | 0.2
CC(=O)Oc1nc2ccc([N+](=O)[O-])cc2[nH]1: C=C(O)Oc1nc2ccc([N+](=O)[O-])cc2[nH]1 | 22.3 | 23.0
CC(=O)Oc1nc2ccc([N+](=O)[O-])cc2[nH]1: C=C(O)Oc1nc2cc([N+](=O)[O-])ccc2[nH]1 | 22.5 | 23.1
C=CC(CO)NC=CC(C)=O: C=CC(CO)N=CCC(=C)O | 16.8 | 17.4
C=CC(CO)NC=CC(C)=O: C=CC(CO)NC=CC(=C)O | 18.1 | 18.9
C=CC(CO)NC=CC(C)=O: C=CC(CO)N=CCC(C)=O | 6.9 | 6.6
C=CC(CO)NC=CC(C)=O: C=CC(CO)N=CC=C(C)O | 3.7 | 4.7
CC(=O)NCC(=O)NCc1ccc(C#N)cc1: CC(O)=NCC(O)=NCc1ccc(C#N)cc1 | 26.3 | 25.7
CC(=O)NCC(=O)NCc1ccc(C#N)cc1: CC(O)=NCC(=O)NCc1ccc(C#N)cc1 | 13.9 | 13.7
CC(=O)NCC(=O)NCc1ccc(C#N)cc1: CC(=O)NCC(O)=NCc1ccc(C#N)cc1 | 12.6 | 12.7
CC(=O)NCC(=O)NCc1ccc(C#N)cc1: CC(O)=NC=C(O)NCc1ccc(C#N)cc1 | 32.6 | 32.7
CC(=O)CC(O)Cc1ccccc1: CC(O)=CC(O)Cc1ccccc1 | 9.8 | 10.3
CC(=O)CC(O)Cc1ccccc1: C=C(O)CC(O)Cc1ccccc1 | 11.2 | 12.3
O=C(O)CCOP(=O)(O)O: O=P(O)(O)OCC=C(O)O | 17.9 | 18.2
COC(=O)Cc1cccc(O[N+](=O)[O-])c1: COC(O)=Cc1cccc(O[N+](=O)[O-])c1 | 20.6 | 21.1
C=C(C)C(CN)CC(=O)OC: C=C(C)C(C=C(O)OC)CN | 23.0 | 23.6
C=COC(C=CCOC)C(N)=O: C=COC(C=CCOC)=C(N)O | 18.7 | 18.2
C=COC(C=CCOC)C(N)=O: C=COC(C=CCOC)C(=N)O | 13.2 | 13.1